**Calculated bonds broken and formed (gas phase, 298.15 K, bond dissociation enthalpies in kJ/mol, ±2 kJ/mol)**

C=CC1CCCCC1F + Cl → C=CC1(Cl)CCCCC1F + [H][H]; broken C-H in C=CC1CCCCC1F 354, Cl-H in Cl 431; formed C-Cl in C=CC1(Cl)CCCCC1F 293, H-H in [H][H] 435; ΔH 785 - 728 = 57 kJ/mol